Computed bond lengths and angles (isolated molecules, atoms numbered as in the SMILES, hydrogens last)

C=C[C@H](S/C=C\[SiH3])N(C)C

bond,length (Å)
C1=C2,1.331
C2-C3,1.501
C3-S4,1.868
S4-C5,1.750
C5=C6,1.343
C6-Si7,1.858
C3-N8,1.435
N8-C9,1.453
N8-C10,1.456
C1-H11,1.080
C1-H12,1.080
C2-H13,1.083
C3-H14,1.092
C5-H15,1.085
C6-H16,1.085
Si7-H17,1.476
Si7-H18,1.478
Si7-H19,1.477
C9-H20,1.098
C9-H21,1.089
C9-H22,1.088
C10-H23,1.097
C10-H24,1.089
C10-H25,1.087

angle,value (degrees)
C1-C2-C3,124.7
C2-C3-S4,110.1
C2-C3-N8,114.4
S4-C3-N8,115.7
C3-S4-C5,102.5
S4-C5-C6,122.7
C5-C6-Si7,124.1
C3-N8-C9,112.1
C3-N8-C10,114.6
C9-N8-C10,110.2

COC(=O)c1coc(NC(C)=O)n1

bond,length (Å)
C1-O2,1.433
O2-C3,1.333
C3=O4,1.207
C3-C5,1.472
C5:C6,1.349
C6:O7,1.369
O7:C8,1.356
C8-N9,1.367
N9-C10,1.395
C10-C11,1.497
C10=O12,1.210
C8:N13,1.289
N13:C5,1.396
C1-H14,1.083
C1-H15,1.087
C1-H16,1.087
C6-H17,1.072
N9-H18,1.008
C11-H19,1.088
C11-H20,1.088
C11-H21,1.084

angle,value (degrees)
C1-O2-C3,114.2
O2-C3-O4,124.7
O2-C3-C5,112.3
O4-C3-C5,123.1
C3-C5-C6,125.3
C3-C5-N13,124.9
C6-C5-N13,109.8
C5-C6-O7,107.6
C6-O7-C8,103.9
O7-C8-N9,114.0
O7-C8-N13,115.5
N9-C8-N13,130.5
C8-N9-C10,129.4
N9-C10-C11,117.9

CN(/C=C\c1ccccc1)CC#N

bond,length (Å)
C1-N2,1.456
N2-C3,1.409
C3=C4,1.344
C4-C5,1.467
C5:C6,1.399
C6:C7,1.389
C7:C8,1.391
C8:C9,1.391
C9:C10,1.389
N2-C11,1.452
C11-C12,1.479
C12#N13,1.156
C10:C5,1.401
C1-H14,1.087
C1-H15,1.088
C1-H16,1.096
C3-H17,1.085
C4-H18,1.083
C6-H19,1.082
C7-H20,1.081
C8-H21,1.081
C9-H22,1.081
C10-H23,1.081
C11-H24,1.089
C11-H25,1.087

angle,value (degrees)
C1-N2-C3,113.1
C1-N2-C11,112.3
C3-N2-C11,115.0
N2-C3-C4,127.3
C3-C4-C5,129.2
C4-C5-C6,119.1
C4-C5-C10,122.5
C6-C5-C10,118.3
C5-C6-C7,121.0
C6-C7-C8,120.1
C7-C8-C9,119.5
C8-C9-C10,120.4
C9-C10-C5,120.7
N2-C11-C12,112.5

C#CC[C@H]1C[C@H]1/C=C\[Si](C)(C)C

bond,length (Å)
C1#C2,1.205
C2-C3,1.463
C3-C4,1.511
C4-C5,1.495
C5-C6,1.512
C6-C7,1.476
C7=C8,1.343
C8-Si9,1.869
Si9-C10,1.870
Si9-C11,1.872
Si9-C12,1.868
C6-C4,1.515
C1-H13,1.062
C3-H14,1.090
C3-H15,1.092
C4-H16,1.082
C5-H17,1.079
C5-H18,1.082
C6-H19,1.081
C7-H20,1.087
C8-H21,1.088
C10-H22,1.090
C10-H23,1.092
C10-H24,1.091
C11-H25,1.091
C11-H26,1.091
C11-H27,1.092
C12-H28,1.091
C12-H29,1.091
C12-H30,1.091

angle,value (degrees)
C1-C2-C3,178.4
C2-C3-C4,112.0
C3-C4-C5,120.5
C3-C4-C6,120.8
C5-C4-C6,60.3
C4-C5-C6,60.5
C5-C6-C7,119.5
C5-C6-C4,59.2
C7-C6-C4,120.7
C6-C7-C8,125.2
C7-C8-Si9,127.1
C8-Si9-C10,110.6
C8-Si9-C11,111.1
C8-Si9-C12,107.2

C#CC[C@H]1C[C@@H]1/C=C/[Si](C)(C)C

bond,length (Å)
C1#C2,1.205
C2-C3,1.463
C3-C4,1.510
C4-C5,1.499
C5-C6,1.503
C6-C7,1.482
C7=C8,1.341
C8-Si9,1.860
Si9-C10,1.870
Si9-C11,1.869
Si9-C12,1.868
C6-C4,1.511
C1-H13,1.061
C3-H14,1.092
C3-H15,1.092
C4-H16,1.082
C5-H17,1.079
C5-H18,1.080
C6-H19,1.084
C7-H20,1.087
C8-H21,1.089
C10-H22,1.091
C10-H23,1.091
C10-H24,1.091
C11-H25,1.091
C11-H26,1.091
C11-H27,1.091
C12-H28,1.091
C12-H29,1.091
C12-H30,1.091

angle,value (degrees)
C1-C2-C3,178.6
C2-C3-C4,112.3
C3-C4-C5,119.6
C3-C4-C6,119.3
C5-C4-C6,59.9
C4-C5-C6,60.4
C5-C6-C7,122.1
C5-C6-C4,59.6
C7-C6-C4,119.4
C6-C7-C8,126.6
C7-C8-Si9,124.2
C8-Si9-C10,109.3
C8-Si9-C11,109.2
C8-Si9-C12,109.6

C#CC[C@H]1C[C@@H]1/C=C\[Si](C)(C)C

bond,length (Å)
C1#C2,1.206
C2-C3,1.462
C3-C4,1.516
C4-C5,1.493
C5-C6,1.514
C6-C7,1.471
C7=C8,1.343
C8-Si9,1.869
Si9-C10,1.871
Si9-C11,1.869
Si9-C12,1.871
C6-C4,1.508
C1-H13,1.061
C3-H14,1.092
C3-H15,1.092
C4-H16,1.082
C5-H17,1.080
C5-H18,1.080
C6-H19,1.081
C7-H20,1.089
C8-H21,1.087
C10-H22,1.092
C10-H23,1.091
C10-H24,1.091
C11-H25,1.091
C11-H26,1.091
C11-H27,1.091
C12-H28,1.092
C12-H29,1.091
C12-H30,1.091

angle,value (degrees)
C1-C2-C3,178.6
C2-C3-C4,113.5
C3-C4-C5,121.5
C3-C4-C6,120.4
C5-C4-C6,60.6
C4-C5-C6,60.2
C5-C6-C7,119.8
C5-C6-C4,59.2
C7-C6-C4,119.3
C6-C7-C8,125.4
C7-C8-Si9,126.9
C8-Si9-C10,111.2
C8-Si9-C11,107.1
C8-Si9-C12,110.9